Bonds broken and formed, calculated (gas phase, 298.15 K, bond dissociation enthalpies in kcal/mol, ±0.6 kcal/mol)

NC(=O)c1nc2ccc(S)cc2[nH]1 + methane (C) -> CC(=O)c1nc2ccc(S)cc2[nH]1 + ammonia (N); broken C-N in NC(=O)c1nc2ccc(S)cc2[nH]1 106.5, C-H in methane (C) 104.7; formed C-C in CC(=O)c1nc2ccc(S)cc2[nH]1 91.1, N-H in ammonia (N) 107.2; ΔH 211.2 - 198.3 = 12.9 kcal/mol